## Proton affinities of CCN1C=CCC1 (calculated, isolated molecules, 298.15 K, machine-learned potential, ±1.8 kJ/mol)

ion formed: atom, proton affinity (kJ/mol)
CC[NH+]1C=CCC1: N, 945